Proton affinities, computed (isolated molecules, 298.15 K, ±2 kJ/mol):

CC(=O)c1cccc2ccc(C=O)cc12

ion formed: atom | proton affinity (kJ/mol)
CC(=O)c1cccc2ccc(C=[OH+])cc12: O | 863.8
CC(=[OH+])c1cccc2ccc(C=O)cc12: O | 856.9

CC(=O)NCNS(=O)(=O)CS(C)(=O)=O

CC(=[OH+])NCNS(=O)(=O)CS(C)(=O)=O: O | 895.2

C#CCNC(=O)NCC(N)=O

C#CCNC(=[OH+])NCC(N)=O: O | 948.1

COc1cnccc1OC(F)(F)F

COc1c[nH+]ccc1OC(F)(F)F: N | 931.2
C[OH+]c1cnccc1OC(F)(F)F: O | 756.2
COc1cnccc1[OH+]C(F)(F)F: O | 701.4